**Conformers, calculated (gas phase, atoms numbered as in the SMILES, hydrogens last, machine-learned potential, ±0.4 kJ/mol)**

O=S(=O)(N[C@@H]1CCc2nncnc21)c1cccnc1

| conformer | shape | relative energy (kJ/mol) |
| --- | --- | --- |
| 1 | O1-S2-N4-C5 -178°; S2-N4-C5-C6 -84°; O1-S2-C14-C15 -148° | 0.00 |
| 2 | O1-S2-N4-C5 -45°; S2-N4-C5-C6 63°; O1-S2-C14-C15 7° | 0.31 |
| 3 | O1-S2-N4-C5 48°; S2-N4-C5-C6 -136°; O1-S2-C14-C15 160° | 0.85 |
| 4 | O1-S2-N4-C5 49°; S2-N4-C5-C6 -136°; O1-S2-C14-C15 -17° | 1.23 |
| 5 | O1-S2-N4-C5 -21°; S2-N4-C5-C6 -80°; O1-S2-C14-C15 -173° | 1.74 |

N=C(CCC(=O)O)OCC1CC1

| conformer | shape | relative energy (kJ/mol) |
| --- | --- | --- |
| 1 | N1-C2-C3-C4 91°; C2-C3-C4-C5 -73°; C3-C4-C5-O6 -18°; C4-C5-O7-H18 178°; N1-C2-O8-C9 -2° | 0.00 |
| 2 | N1-C2-C3-C4 119°; C2-C3-C4-C5 179°; C3-C4-C5-O6 -3°; C4-C5-O7-H18 180°; N1-C2-O8-C9 0° | 0.82 |
| 3 | N1-C2-C3-C4 -137°; C2-C3-C4-C5 65°; C3-C4-C5-O6 14°; C4-C5-O7-H18 -178°; N1-C2-O8-C9 2° | 1.15 |
| 4 | N1-C2-C3-C4 -14°; C2-C3-C4-C5 80°; C3-C4-C5-O6 112°; C4-C5-O7-H18 5°; N1-C2-O8-C9 -3°; hydrogen bond O7-H···N1 1.79 Å | 1.62 |
| 5 | N1-C2-C3-C4 115°; C2-C3-C4-C5 180°; C3-C4-C5-O6 -5°; C4-C5-O7-H18 179°; N1-C2-O8-C9 -2° | 2.62 |

COC(=O)[C@@]1(S(=O)(=O)C[C@@H](C)c2cc[nH]n2)CCN(C(F)F)S1

| conformer | shape | relative energy (kJ/mol) |
| --- | --- | --- |
| 1 | C1-O2-C3-O4 -2°; O2-C3-C5-S6 -108°; C3-C5-S6-O7 43°; C5-S6-C9-C10 171°; S6-C9-C10-C11 -70° | 0.00 |
| 2 | C1-O2-C3-O4 -3°; O2-C3-C5-S6 -102°; C3-C5-S6-O7 173°; C5-S6-C9-C10 162°; S6-C9-C10-C11 65° | 0.18 |
| 3 | C1-O2-C3-O4 4°; O2-C3-C5-S6 71°; C3-C5-S6-O7 152°; C5-S6-C9-C10 165°; S6-C9-C10-C11 73° | 5.70 |
| 4 | C1-O2-C3-O4 2°; O2-C3-C5-S6 59°; C3-C5-S6-O7 167°; C5-S6-C9-C10 -164°; S6-C9-C10-C11 172° | 11.49 |
| 5 | C1-O2-C3-O4 -6°; O2-C3-C5-S6 -71°; C3-C5-S6-O7 -36°; C5-S6-C9-C10 -163°; S6-C9-C10-C11 171° | 13.45 |

COC(=O)[C@@]1(S(=O)(=O)C[C@H](C)c2cc[nH]n2)CCN(C(F)F)S1

| conformer | shape | relative energy (kJ/mol) |
| --- | --- | --- |
| 1 | C1-O2-C3-O4 4°; O2-C3-C5-S6 65°; C3-C5-S6-O7 155°; C5-S6-C9-C10 -90°; S6-C9-C10-C11 -90° | 0.00 |
| 2 | C1-O2-C3-O4 0°; O2-C3-C5-S6 -113°; C3-C5-S6-O7 57°; C5-S6-C9-C10 -58°; S6-C9-C10-C11 -64° | 2.30 |
| 3 | C1-O2-C3-O4 -1°; O2-C3-C5-S6 66°; C3-C5-S6-O7 161°; C5-S6-C9-C10 172°; S6-C9-C10-C11 -164° | 12.84 |
| 4 | C1-O2-C3-O4 2°; O2-C3-C5-S6 48°; C3-C5-S6-O7 169°; C5-S6-C9-C10 -163°; S6-C9-C10-C11 -67° | 15.09 |
| 5 | C1-O2-C3-O4 0°; O2-C3-C5-S6 58°; C3-C5-S6-O7 54°; C5-S6-C9-C10 -53°; S6-C9-C10-C11 -67° | 19.77 |

O=C(O)[C@@]1(CO)CCN[C@H]2CCC[C@@H]21

| conformer | shape | relative energy (kJ/mol) |
| --- | --- | --- |
| 1 | O1-C2-O3-H15 -1°; O1-C2-C4-C5 -10°; C2-C4-C5-O6 66°; C4-C5-O6-H18 -67°; C2 on C4 equatorial; C5 on C4 axial; C11 on C10 equatorial; C13 on C14 equatorial; hydrogen bond O6-H···O1 2.11 Å | 0.00 |
| 2 | O1-C2-O3-H15 0°; O1-C2-C4-C5 -6°; C2-C4-C5-O6 -56°; C4-C5-O6-H18 67°; C2 on C4 equatorial; C5 on C4 axial; C11 on C10 equatorial; C13 on C14 equatorial; hydrogen bond O6-H···O1 2.08 Å | 5.48 |
| 3 | O1-C2-O3-H15 0°; O1-C2-C4-C5 134°; C2-C4-C5-O6 78°; C4-C5-O6-H18 -61°; C2 on C4 equatorial; C5 on C4 axial; C11 on C10 equatorial; C13 on C14 equatorial | 6.29 |
| 4 | O1-C2-O3-H15 2°; O1-C2-C4-C5 146°; C2-C4-C5-O6 -46°; C4-C5-O6-H18 76°; C2 on C4 equatorial; C5 on C4 axial; C11 on C10 equatorial; C13 on C14 equatorial | 8.55 |
| 5 | O1-C2-O3-H15 -178°; O1-C2-C4-C5 139°; C2-C4-C5-O6 69°; C4-C5-O6-H18 -171°; C2 on C4 equatorial; C5 on C4 axial; C11 on C10 equatorial; C13 on C14 equatorial; hydrogen bond O3-H···O6 1.80 Å | 14.00 |

CC/C=C\C(=O)OCC=O

| conformer | shape | relative energy (kJ/mol) |
| --- | --- | --- |
| 1 | C1-C2-C3-C4 95°; C3-C4-C5-O6 -10°; C4-C5-O7-C8 178°; C5-O7-C8-C9 68°; O7-C8-C9-O10 -176° | 0.00 |
| 2 | C1-C2-C3-C4 90°; C3-C4-C5-O6 -7°; C4-C5-O7-C8 175°; C5-O7-C8-C9 -75°; O7-C8-C9-O10 -1° | 0.33 |
| 3 | C1-C2-C3-C4 95°; C3-C4-C5-O6 -11°; C4-C5-O7-C8 -175°; C5-O7-C8-C9 76°; O7-C8-C9-O10 0° | 0.53 |
| 4 | C1-C2-C3-C4 101°; C3-C4-C5-O6 149°; C4-C5-O7-C8 174°; C5-O7-C8-C9 -77°; O7-C8-C9-O10 -3° | 5.12 |